## Bond dissociation enthalpies of C=CCN=CCCO (computed, isolated molecules, 298.15 K, from a machine-learned potential, ±0.5 kcal/mol)

bond: radicals formed; bond dissociation enthalpy (kcal/mol)
C-H: [CH]=CCN=CCCO + hydrogen atom ([H]); 111.7
C-H: C=[C]CN=CCCO + hydrogen atom ([H]); 108.9
O-H: C=CCN=CCC[O] + hydrogen atom ([H]); 108.5
C-O: [CH2]CC=NCC=C + hydroxyl radical ([OH]); 97.4
C-H: C=CCN=[C]CCO + hydrogen atom ([H]); 97.3
C-H: C=CCN=CC[CH]O + hydrogen atom ([H]); 94.8
C-C: [CH]=NCC=C + [CH2]CO; 93.7
C-H: C=CCN=C[CH]CO + hydrogen atom ([H]); 89.4
C-C: vinyl radical ([CH]=C) + [CH2]N=CCCO; 89.2
C-C: [CH2]C=NCC=C + [CH2]O; 78.9
C-H: C=C[CH]N=CCCO + hydrogen atom ([H]); 76.7
C-N: allyl radical ([CH2]C=C) + [N]=CCCO; 61.9